Computed conformers (gas phase, atoms numbered as in the SMILES, hydrogens last, ±0.1 kcal/mol)

**N[C@@H]1[C@@H](CC(=O)c2cnccn2)C[C@@H](S(N)(=O)=O)CC[C@@H]1N**

conformer: shape, relative energy (kcal/mol)
1: H23-N1-C2-C3 -173°; C2-C3-C4-C5 -160°; C3-C4-C5-O6 9°; C4-C5-C7-C8 -179°; C13-C14-S15-N16 -173°, 0.00
2: H23-N1-C2-C3 55°; C2-C3-C4-C5 -158°; C3-C4-C5-O6 8°; C4-C5-C7-C8 -177°; C13-C14-S15-N16 63°, 0.03
3: H23-N1-C2-C3 63°; C2-C3-C4-C5 -72°; C3-C4-C5-O6 -60°; C4-C5-C7-C8 180°; C13-C14-S15-N16 -62°, 0.25
4: H23-N1-C2-C3 63°; C2-C3-C4-C5 -75°; C3-C4-C5-O6 -55°; C4-C5-C7-C8 -175°; C13-C14-S15-N16 -172°, 0.51
5: H23-N1-C2-C3 179°; C2-C3-C4-C5 -49°; C3-C4-C5-O6 110°; C4-C5-C7-C8 173°; C13-C14-S15-N16 -60°, 0.73

**C=CCC(=O)NCCO**

1: C1-C2-C3-C4 124°; C2-C3-C4-O5 62°; C3-C4-N6-C7 -177°; C4-N6-C7-C8 -66°; N6-C7-C8-O9 86°; hydrogen bond O9-H···O5 1.86 Å, 0.00
2: C1-C2-C3-C4 125°; C2-C3-C4-O5 59°; C3-C4-N6-C7 174°; C4-N6-C7-C8 64°; N6-C7-C8-O9 -86°; hydrogen bond O9-H···O5 1.85 Å, 0.05
3: C1-C2-C3-C4 -122°; C2-C3-C4-O5 -92°; C3-C4-N6-C7 -170°; C4-N6-C7-C8 -69°; N6-C7-C8-O9 85°; hydrogen bond O9-H···O5 1.86 Å, 0.16
4: C1-C2-C3-C4 5°; C2-C3-C4-O5 -92°; C3-C4-N6-C7 -170°; C4-N6-C7-C8 -69°; N6-C7-C8-O9 85°; hydrogen bond O9-H···O5 1.86 Å, 0.87
5: C1-C2-C3-C4 -115°; C2-C3-C4-O5 80°; C3-C4-N6-C7 -178°; C4-N6-C7-C8 -66°; N6-C7-C8-O9 86°; hydrogen bond O9-H···O5 1.86 Å, 1.09

**COC(=O)CSc1cc(N)c(N(C)C)c(OC(=O)OC)c1O**

1: C1-O2-C3-O4 4°; O2-C3-C5-S6 100°; C3-C5-S6-C7 -67°; C5-S6-C7-C8 -94°; C8-C9-N10-H29 157°, 0.00
2: C1-O2-C3-O4 -3°; O2-C3-C5-S6 -61°; C3-C5-S6-C7 -48°; C5-S6-C7-C8 94°; C8-C9-N10-H29 158°, 0.89
3: C1-O2-C3-O4 4°; O2-C3-C5-S6 101°; C3-C5-S6-C7 -47°; C5-S6-C7-C8 127°; C8-C9-N10-H29 33°; hydrogen bond O22-H···O18 1.98 Å, 2.28
4: C1-O2-C3-O4 -5°; O2-C3-C5-S6 -99°; C3-C5-S6-C7 55°; C5-S6-C7-C8 -111°; C8-C9-N10-H29 -40°, 4.54

**C=C/C=C(/C(=O)C(C)=O)c1ccc(N)cc1**

1: C1-C2-C3-C4 -176°; C3-C4-C5-O6 169°; C4-C5-C7-C8 141°; C3-C4-C10-C11 56°; C12-C13-N14-H26 156°, 0.00
2: C1-C2-C3-C4 -176°; C3-C4-C5-O6 169°; C4-C5-C7-C8 142°; C3-C4-C10-C11 -124°; C12-C13-N14-H26 158°, 0.19
3: C1-C2-C3-C4 176°; C3-C4-C5-O6 -23°; C4-C5-C7-C8 141°; C3-C4-C10-C11 127°; C12-C13-N14-H26 156°, 0.52
4: C1-C2-C3-C4 -177°; C3-C4-C5-O6 24°; C4-C5-C7-C8 -145°; C3-C4-C10-C11 -126°; C12-C13-N14-H26 156°, 0.74
5: C1-C2-C3-C4 177°; C3-C4-C5-O6 3°; C4-C5-C7-C8 -95°; C3-C4-C10-C11 122°; C12-C13-N14-H26 -26°, 1.21

**C=CC[C@@H](C=C)SC#N**

1: C1-C2-C3-C4 123°; C2-C3-C4-C5 -180°; C3-C4-C5-C6 -132°; C3-C4-S7-C8 -179°, 0.00
2: C1-C2-C3-C4 115°; C2-C3-C4-C5 64°; C3-C4-C5-C6 -132°; C3-C4-S7-C8 175°, 0.08
3: C1-C2-C3-C4 119°; C2-C3-C4-C5 178°; C3-C4-C5-C6 -119°; C3-C4-S7-C8 -54°, 0.14
4: C1-C2-C3-C4 120°; C2-C3-C4-C5 174°; C3-C4-C5-C6 12°; C3-C4-S7-C8 -59°, 0.22
5: C1-C2-C3-C4 -121°; C2-C3-C4-C5 65°; C3-C4-C5-C6 -135°; C3-C4-S7-C8 176°, 0.31

**C#C[C@@](C)(/C=C/Cc1c(C#N)nsc1NO)[C@@H]1CC[C@@H]1[Si](C)(C)C**

1: C2-C3-C5-C6 129°; C5-C6-C7-C8 108°; C6-C7-C8-C9 -98°; S13-C14-N15-O16 -20°; C14-N15-O16-H34 123°, 0.00
2: C2-C3-C5-C6 -106°; C5-C6-C7-C8 -110°; C6-C7-C8-C9 -161°; S13-C14-N15-O16 -21°; C14-N15-O16-H34 124°, 0.00
3: C2-C3-C5-C6 -108°; C5-C6-C7-C8 2°; C6-C7-C8-C9 116°; S13-C14-N15-O16 29°; C14-N15-O16-H34 -126°, 0.70
4: C2-C3-C5-C6 111°; C5-C6-C7-C8 110°; C6-C7-C8-C9 119°; S13-C14-N15-O16 -14°; C14-N15-O16-H34 121°, 0.88
5: C2-C3-C5-C6 -105°; C5-C6-C7-C8 -112°; C6-C7-C8-C9 -160°; S13-C14-N15-O16 -21°; C14-N15-O16-H34 125°, 2.89